**Electron affinities of radicals (computed, isolated molecules, 298.15 K, from a machine-learned potential, ±1.9 kJ/mol)**

radical,anion,electron affinity (kJ/mol)
COC[C]1CNC1=O,COC[C-]1CNC1=O,187.8
COCC1C[N]C1=O,COCC1C[N-]C1=O,273.2
CC(C)c1csc([NH])n1,CC(C)c1csc([NH-])n1,197.0